Computed geometry (isolated molecules, Å, at the energy minimum)

**CN(C)CC(=O)/C=C(/O)C(F)F, C7H11F2NO2**

Rotational constants (GHz): 1.971, 0.426, 0.399

23
CN(C)CC(=O)/C=C(/O)C(F)F
C -2.09 -0.35 0.95
N -1.76 -0.19 -0.45
C -2.93 -0.45 -1.28
C -0.67 -1.07 -0.82
C 0.66 -0.69 -0.18
O 1.43 -1.56 0.18
C 0.94 0.75 -0.09
C 2.10 1.26 0.33
O 2.27 2.59 0.39
C 3.29 0.44 0.78
F 4.42 1.19 0.57
F 3.22 0.23 2.11
H -1.22 -0.12 1.57
H -2.89 0.33 1.22
H -2.41 -1.38 1.19
H -2.68 -0.29 -2.33
H -3.30 -1.48 -1.16
H -3.72 0.24 -1.00
H -0.52 -1.01 -1.90
H -0.86 -2.12 -0.56
H 0.15 1.43 -0.38
H 3.19 2.78 0.59
H 3.39 -0.51 0.27

**CN(C)CC(=O)/C=C(/O)C(N)=O, C7H12N2O3**

Rotational constants (GHz): 1.921, 0.462, 0.404

24
CN(C)CC(=O)/C=C(/O)C(N)=O
C 1.16 -2.06 -0.57
N 1.75 -0.73 -0.56
C 3.09 -0.76 -1.11
C 0.92 0.20 -1.29
C -0.41 0.50 -0.62
O -1.39 0.68 -1.35
C -0.37 0.61 0.83
C -1.34 0.92 1.72
O -1.02 0.94 3.01
C -2.81 1.26 1.57
N -3.35 1.29 0.35
O -3.41 1.50 2.61
H 1.07 -2.46 -1.59
H 1.78 -2.74 0.01
H 0.17 -2.03 -0.12
H 3.11 -1.10 -2.16
H 3.54 0.23 -1.05
H 3.71 -1.45 -0.53
H 0.69 -0.14 -2.31
H 1.45 1.15 -1.38
H 0.60 0.39 1.26
H -1.85 1.19 3.46
H -4.32 1.53 0.28
H -2.77 1.08 -0.47

**CN(C)CC(=O)/C=C(/O)CF, C7H12FNO2**

Rotational constants (GHz): 2.443, 0.491, 0.447

23
CN(C)CC(=O)/C=C(/O)CF
C -0.05 2.89 -1.46
N -0.24 1.53 -0.97
C -1.63 1.14 -1.11
C 0.18 1.43 0.42
C 0.26 0.00 0.93
O -0.00 -0.23 2.10
C 0.70 -1.02 -0.01
C 0.81 -2.30 0.36
O 1.22 -3.22 -0.52
C 0.51 -2.83 1.75
F 0.70 -4.21 1.74
H 1.00 3.16 -1.38
H -0.64 3.62 -0.89
H -0.35 2.94 -2.50
H -1.77 0.11 -0.76
H -2.31 1.79 -0.54
H -1.92 1.18 -2.16
H -0.48 1.99 1.10
H 1.18 1.85 0.51
H 0.93 -0.73 -1.03
H 1.23 -4.08 -0.08
H -0.52 -2.62 2.03
H 1.18 -2.40 2.49

**CN(C)CC(=O)/C=C(\O)CF, C7H12FNO2**

Rotational constants (GHz): 1.645, 0.603, 0.484

23
CN(C)CC(=O)/C=C(\O)CF
C 0.73 3.00 -0.47
N 0.62 1.55 -0.37
C 1.80 0.92 -0.94
C 0.43 1.14 1.00
C -0.00 -0.30 1.16
O 0.32 -0.90 2.19
C -0.81 -0.91 0.12
C -1.23 -2.18 0.28
O -0.96 -2.93 1.34
C -2.07 -2.92 -0.71
F -2.36 -2.14 -1.80
H 1.60 3.38 0.09
H -0.17 3.46 -0.07
H 0.84 3.28 -1.51
H 1.90 1.20 -1.98
H 1.70 -0.17 -0.89
H 2.72 1.20 -0.40
H -0.37 1.75 1.44
H 1.33 1.29 1.62
H -1.06 -0.35 -0.76
H -0.41 -2.36 1.94
H -3.01 -3.22 -0.24
H -1.54 -3.81 -1.04

**CN(C)CC(=O)/C=C(/O)Cl, C6H10ClNO2**

Rotational constants (GHz): 2.292, 0.550, 0.488

20
CN(C)CC(=O)/C=C(/O)Cl
C -1.54 -1.40 1.66
N -0.89 -0.49 0.73
C -1.60 0.78 0.68
C 0.49 -0.28 1.11
C 1.31 0.45 0.06
O 2.16 1.26 0.39
C 1.02 0.07 -1.33
C 1.66 0.53 -2.42
O 1.32 0.10 -3.65
Cl 2.94 1.67 -2.41
H -1.56 -1.01 2.69
H -1.03 -2.36 1.65
H -2.57 -1.56 1.34
H -1.13 1.44 -0.04
H -2.63 0.61 0.37
H -1.61 1.28 1.66
H 0.96 -1.25 1.26
H 0.60 0.29 2.05
H 0.23 -0.64 -1.50
H 1.88 0.53 -4.29

**CN(C)CC(=O)/C=C(/O)Oc1ccccc1, C12H15NO3**

Rotational constants (GHz): 0.858, 0.406, 0.329

31
CN(C)CC(=O)/C=C(/O)Oc1ccccc1
C -1.86 2.03 0.10
N -0.68 1.33 0.57
C 0.51 2.12 0.32
C -0.80 1.03 1.99
C -1.89 0.01 2.26
O -2.81 0.29 3.01
C -1.88 -1.30 1.60
C -0.86 -1.87 0.93
O -1.03 -3.06 0.32
O 0.39 -1.37 0.88
C 0.97 -1.18 -0.37
C 2.35 -1.21 -0.41
C 2.99 -0.97 -1.63
C 2.25 -0.72 -2.77
C 0.86 -0.70 -2.71
C 0.21 -0.93 -1.50
H -2.75 1.42 0.26
H -2.01 2.99 0.61
H -1.76 2.22 -0.97
H 1.39 1.56 0.64
H 0.60 2.30 -0.75
H 0.50 3.09 0.84
H 0.16 0.62 2.33
H -1.04 1.92 2.59
H -2.78 -1.88 1.71
H -0.17 -3.41 0.07
H 2.91 -1.40 0.49
H 4.07 -0.99 -1.67
H 2.75 -0.54 -3.71
H 0.28 -0.51 -3.59
H -0.87 -0.89 -1.43